Enthalpies of isomers of C11H14BrN (computed, isolated molecules, 298.15 K, from a machine-learned potential, ±0.2 kcal/mol)

isomer: ΔH relative to the lowest isomer listed (kcal/mol)
- Cc1ccc(/C=C\N(C)CBr)cc1: 3.4
- Cc1ccc(/C=C/N(C)CBr)cc1: 0.0